Enthalpies of homolysis of O=C1C=CC(=O)C(c2ccc(Cl)cc2)=C1, computed (gas phase, 298.15 K, from a machine-learned potential, ±3 kJ/mol)

bond: radicals formed | enthalpy of homolysis (kJ/mol)
C-C: O=C1[C]=CC(=O)C=C1 + Clc1cc[c]cc1 | 495
C-Cl: O=C1C=CC(=O)C(c2cc[c]cc2)=C1 + [Cl] (chlorine atom) | 406
C-H: O=C1[C]=CC(=O)C(c2ccc(Cl)cc2)=C1 + [H] (hydrogen atom) | 474
C-H: O=C1C=[C]C(=O)C(c2ccc(Cl)cc2)=C1 + [H] (hydrogen atom) | 473
C-H: O=C1C=CC(=O)C(c2[c]cc(Cl)cc2)=C1 + [H] (hydrogen atom) | 472
C-H: O=C1C=CC(=O)C(c2c[c]c(Cl)cc2)=C1 + [H] (hydrogen atom) | 480
C-H: O=C1[C]=C(c2ccc(Cl)cc2)C(=O)C=C1 + [H] (hydrogen atom) | 473